Conformers (calculated, gas phase, atoms numbered as in the SMILES, hydrogens last, machine-learned potential, ±0.4 kJ/mol):

**CC(=O)C[C@H](CN)CO**

conformer: shape | relative energy (kJ/mol)
- 1: C1-C2-C4-C5 177°; C2-C4-C5-C6 -73°; C4-C5-C6-N7 173°; C5-C6-N7-H18 -71°; C4-C5-C8-O9 -172°; hydrogen bond O9-H···N7 1.95 Å | 0.0
- 2: C1-C2-C4-C5 176°; C2-C4-C5-C6 -68°; C4-C5-C6-N7 -63°; C5-C6-N7-H18 -164°; C4-C5-C8-O9 56°; hydrogen bond O9-H···N7 2.00 Å | 1.2
- 3: C1-C2-C4-C5 -179°; C2-C4-C5-C6 -155°; C4-C5-C6-N7 65°; C5-C6-N7-H18 69°; C4-C5-C8-O9 -48°; hydrogen bond O9-H···O3 2.09 Å | 4.4
- 4: C1-C2-C4-C5 -81°; C2-C4-C5-C6 -66°; C4-C5-C6-N7 176°; C5-C6-N7-H18 171°; C4-C5-C8-O9 -170°; hydrogen bond O9-H···N7 1.96 Å | 4.8
- 5: C1-C2-C4-C5 -107°; C2-C4-C5-C6 66°; C4-C5-C6-N7 57°; C5-C6-N7-H18 -180°; C4-C5-C8-O9 -43°; hydrogen bond O9-H···O3 2.10 Å | 5.1

**CC(=O)C[C@H](CO)C(C)=O**

- 1: C1-C2-C4-C5 -177°; C2-C4-C5-C6 -179°; C4-C5-C6-O7 -55°; C5-C6-O7-H19 -44°; C4-C5-C8-C9 -132°; hydrogen bond O7-H···O10 2.10 Å | 0.0
- 2: C1-C2-C4-C5 162°; C2-C4-C5-C6 -73°; C4-C5-C6-O7 -55°; C5-C6-O7-H19 -62°; C4-C5-C8-C9 -81°; hydrogen bond O7-H···O10 2.08 Å | 3.4
- 3: C1-C2-C4-C5 -124°; C2-C4-C5-C6 71°; C4-C5-C6-O7 -59°; C5-C6-O7-H19 -67°; C4-C5-C8-C9 -60°; hydrogen bond O7-H···O10 2.18 Å | 4.3
- 4: C1-C2-C4-C5 -177°; C2-C4-C5-C6 -178°; C4-C5-C6-O7 178°; C5-C6-O7-H19 173°; C4-C5-C8-C9 -136° | 5.5
- 5: C1-C2-C4-C5 -179°; C2-C4-C5-C6 -178°; C4-C5-C6-O7 63°; C5-C6-O7-H19 -178°; C4-C5-C8-C9 -137° | 6.9

**CC(=O)C[C@H](CO)C(N)=O**

- 1: C1-C2-C4-C5 172°; C2-C4-C5-C6 -155°; C4-C5-C6-O7 -179°; C5-C6-O7-H19 67°; C4-C5-C8-N9 -72°; hydrogen bond O7-H···O10 2.10 Å; hydrogen bond N9-H···O3 2.03 Å | 0.0
- 2: C1-C2-C4-C5 140°; C2-C4-C5-C6 79°; C4-C5-C6-O7 -80°; C5-C6-O7-H19 45°; C4-C5-C8-N9 143°; hydrogen bond O7-H···O3 1.82 Å; hydrogen bond N9-H···O7 2.05 Å | 1.9
- 3: C1-C2-C4-C5 161°; C2-C4-C5-C6 -72°; C4-C5-C6-O7 -54°; C5-C6-O7-H19 -56°; C4-C5-C8-N9 -93°; hydrogen bond O7-H···O10 2.00 Å | 6.7
- 4: C1-C2-C4-C5 -180°; C2-C4-C5-C6 -75°; C4-C5-C6-O7 165°; C5-C6-O7-H19 -74°; C4-C5-C8-N9 164°; hydrogen bond N9-H···O7 2.02 Å | 8.3
- 5: C1-C2-C4-C5 -139°; C2-C4-C5-C6 -167°; C4-C5-C6-O7 168°; C5-C6-O7-H19 -73°; C4-C5-C8-N9 171°; hydrogen bond N9-H···O7 2.04 Å | 9.0

**CC(=O)C[C@H](CO)CB(O)O**

- 1: C1-C2-C4-C5 -103°; C2-C4-C5-C6 67°; C4-C5-C6-O7 168°; C5-C6-O7-H20 63°; C4-C5-C8-B9 -53°; hydrogen bond O11-H···O3 1.86 Å | 0.0
- 2: C1-C2-C4-C5 169°; C2-C4-C5-C6 -71°; C4-C5-C6-O7 178°; C5-C6-O7-H20 175°; C4-C5-C8-B9 -173° | 11.9
- 3: C1-C2-C4-C5 77°; C2-C4-C5-C6 174°; C4-C5-C6-O7 172°; C5-C6-O7-H20 174°; C4-C5-C8-B9 -88°; hydrogen bond O10-H···O3 2.14 Å | 13.8
- 4: C1-C2-C4-C5 -125°; C2-C4-C5-C6 -173°; C4-C5-C6-O7 -175°; C5-C6-O7-H20 77°; C4-C5-C8-B9 70°; hydrogen bond O7-H···O10 2.21 Å | 21.8

**CC(=O)CC(CO)CC(C)=O**

- 1: C1-C2-C4-C5 -93°; C2-C4-C5-C6 -50°; C4-C5-C6-O7 -51°; C5-C6-O7-H20 79°; C4-C5-C8-C9 -66°; hydrogen bond O7-H···O3 2.12 Å | 0.0
- 2: C1-C2-C4-C5 89°; C2-C4-C5-C6 178°; C4-C5-C6-O7 -65°; C5-C6-O7-H20 179°; C4-C5-C8-C9 -82° | 4.8
- 3: C1-C2-C4-C5 -159°; C2-C4-C5-C6 -158°; C4-C5-C6-O7 62°; C5-C6-O7-H20 -179°; C4-C5-C8-C9 -53° | 4.9
- 4: C1-C2-C4-C5 180°; C2-C4-C5-C6 -166°; C4-C5-C6-O7 63°; C5-C6-O7-H20 74°; C4-C5-C8-C9 -162° | 6.2
- 5: C1-C2-C4-C5 163°; C2-C4-C5-C6 -57°; C4-C5-C6-O7 -50°; C5-C6-O7-H20 177°; C4-C5-C8-C9 67° | 7.2

**CC(=O)C[C@H](CO)CCN**

- 1: C1-C2-C4-C5 -172°; C2-C4-C5-C6 -168°; C4-C5-C6-O7 -53°; C5-C6-O7-H19 -63°; C4-C5-C8-C9 56°; hydrogen bond O7-H···N10 1.85 Å | 0.0
- 2: C1-C2-C4-C5 87°; C2-C4-C5-C6 172°; C4-C5-C6-O7 -49°; C5-C6-O7-H19 -30°; C4-C5-C8-C9 80°; hydrogen bond O7-H···N10 1.91 Å | 6.6
- 3: C1-C2-C4-C5 -163°; C2-C4-C5-C6 -155°; C4-C5-C6-O7 59°; C5-C6-O7-H19 62°; C4-C5-C8-C9 -60° | 10.0
- 4: C1-C2-C4-C5 -160°; C2-C4-C5-C6 -151°; C4-C5-C6-O7 -59°; C5-C6-O7-H19 -178°; C4-C5-C8-C9 -63°; hydrogen bond N10-H···O3 2.18 Å | 10.2
- 5: C1-C2-C4-C5 171°; C2-C4-C5-C6 -81°; C4-C5-C6-O7 47°; C5-C6-O7-H19 46°; C4-C5-C8-C9 -75°; hydrogen bond O7-H···O3 2.20 Å | 11.2